Conformers (calculated, isolated molecules, atoms numbered as in the SMILES, hydrogens last, ±0.4 kJ/mol):

CN(C)[C@@H]1C=C[C@@H](C#N)C=C1

| conformer | shape | energy above the lowest (kJ/mol) |
| --- | --- | --- |
| 1 | C1-N2-C4-C5 -163° | 0.0 |
| 2 | C1-N2-C4-C5 -179° | 11.8 |

CN(C)[C@@H]1C=C[C@H](C(=O)O)C=C1

| conformer | shape | energy above the lowest (kJ/mol) |
| --- | --- | --- |
| 1 | C1-N2-C4-C5 178°; C6-C7-C8-O9 118°; C7-C8-O10-H23 0°; hydrogen bond O10-H···N2 1.77 Å | 0.0 |
| 2 | C1-N2-C4-C5 -165°; C6-C7-C8-O9 -10°; C7-C8-O10-H23 179° | 8.3 |
| 3 | C1-N2-C4-C5 -164°; C6-C7-C8-O9 -117°; C7-C8-O10-H23 -179° | 8.7 |
| 4 | C1-N2-C4-C5 60°; C6-C7-C8-O9 107°; C7-C8-O10-H23 -2° | 20.4 |

CN(C)[C@@H]1C=C[C@@H]([C@H]2CO2)C=C1

| conformer | shape | energy above the lowest (kJ/mol) |
| --- | --- | --- |
| 1 | C1-N2-C4-C5 56°; C6-C7-C8-C9 -144° | 0.0 |
| 2 | C1-N2-C4-C5 56°; C6-C7-C8-C9 97° | 1.8 |
| 3 | C1-N2-C4-C5 -164°; C6-C7-C8-C9 -15° | 7.3 |
| 4 | C1-N2-C4-C5 -177°; C6-C7-C8-C9 -143° | 13.3 |
| 5 | C1-N2-C4-C5 -58°; C6-C7-C8-C9 95° | 14.3 |

CN(C)[C@@H]1C=C[C@@H](C=O)C=C1

| conformer | shape | energy above the lowest (kJ/mol) |
| --- | --- | --- |
| 1 | C1-N2-C4-C5 70°; C6-C7-C8-O9 -118° | 0.0 |
| 2 | C1-N2-C4-C5 -70°; C6-C7-C8-O9 -7° | 4.0 |
| 3 | C1-N2-C4-C5 -57°; C6-C7-C8-O9 -119° | 15.9 |

CN(C)[C@@H]1C=C[C@H](CCl)C=C1

| conformer | shape | energy above the lowest (kJ/mol) |
| --- | --- | --- |
| 1 | C1-N2-C4-C5 -70°; C6-C7-C8-Cl9 65° | 0.0 |
| 2 | C1-N2-C4-C5 -59°; C6-C7-C8-Cl9 173° | 10.2 |
| 3 | C1-N2-C4-C5 -58°; C6-C7-C8-Cl9 -63° | 18.8 |

CN(C)[C@@H]1C=C[C@@H](CCl)C=C1

| conformer | shape | energy above the lowest (kJ/mol) |
| --- | --- | --- |
| 1 | C1-N2-C4-C5 -70°; C6-C7-C8-Cl9 -65° | 0.0 |
| 2 | C1-N2-C4-C5 -70°; C6-C7-C8-Cl9 -170° | 0.2 |
| 3 | C1-N2-C4-C5 70°; C6-C7-C8-Cl9 64° | 2.8 |
| 4 | C1-N2-C4-C5 -177°; C6-C7-C8-Cl9 -65° | 13.4 |
| 5 | C1-N2-C4-C5 -179°; C6-C7-C8-Cl9 62° | 15.5 |